Calculated effects of one substituent (gas phase, 298.15 K, ±1.9 kJ/mol)

**Bond dissociation enthalpy**

substituent: molecule, product, bond dissociation enthalpy (kJ/mol)
- H: CSSCC=O, [CH3] + O=CCS[S], 253.0
- cyano: N#CCSSCC=O, [CH2]C#N + O=CCS[S], 211.6
- trifluoromethoxy: O=CCSSCOC(F)(F)F, O=CCS[S] + [CH2]OC(F)(F)F, 245.8
- carbamoyl: NC(=O)CSSCC=O, [CH2]C(N)=O + O=CCS[S], 247.4
- methoxy: COCSSCC=O, [CH2]OC + O=CCS[S], 249.5
- benzyl: O=CCSSCCc1ccccc1, O=CCS[S] + [CH2]Cc1ccccc1, 261.0
- vinyl: C=CCSSCC=O, [CH2]C=C + O=CCS[S], 197.5
- hydroxymethyl: O=CCSSCCO, O=CCS[S] + [CH2]CO, 270.2

substituent: molecule, product, bond dissociation enthalpy (kJ/mol)
- methyl: Cc1ccc(Cl)cc1, Cc1c[c]c(Cl)cc1 + [H], 478.1
- bromo: Clc1ccc(Br)cc1, Clc1[c]cc(Br)cc1 + [H], 479.5
- carbamoyl: NC(=O)c1ccc(Cl)cc1, NC(=O)c1c[c]c(Cl)cc1 + [H], 479.7
- methylthio: CSc1ccc(Cl)cc1, CSc1c[c]c(Cl)cc1 + [H], 478.0
- ethynyl: C#Cc1ccc(Cl)cc1, C#Cc1c[c]c(Cl)cc1 + [H], 479.8
- H: Clc1ccccc1, Clc1[c]cccc1 + [H], 478.9
- methoxycarbonyl: COC(=O)c1ccc(Cl)cc1, COC(=O)c1c[c]c(Cl)cc1 + [H], 480.0
- dimethylamino: CN(C)c1ccc(Cl)cc1, CN(C)c1c[c]c(Cl)cc1 + [H], 476.7
- phosphonooxy: O=P(O)(O)Oc1ccc(Cl)cc1, O=P(O)(O)Oc1c[c]c(Cl)cc1 + [H], 479.8
- fluoro: Fc1ccc(Cl)cc1, Fc1c[c]c(Cl)cc1 + [H], 480.1
- acetamido: CC(=O)Nc1ccc(Cl)cc1, CC(=O)Nc1c[c]c(Cl)cc1 + [H], 478.3
- dihydroxyboryl: OB(O)c1ccc(Cl)cc1, OB(O)c1c[c]c(Cl)cc1 + [H], 477.9

**Imine formation with methylamine with CN**

substituent: molecule, product, reaction enthalpy (kJ/mol)
- carbamoyl: CC(=O)OCC(=O)CC(N)=O, CN=C(COC(C)=O)CC(N)=O + O, -8.1
- ethyl: CCCC(=O)COC(C)=O, CCCC(COC(C)=O)=NC + O, 1.6
- nitro: CC(=O)OCC(=O)C[N+](=O)[O-], CN=C(COC(C)=O)C[N+](=O)[O-] + O, -14.0
- fluoro: CC(=O)OCC(=O)CF, CN=C(CF)COC(C)=O + O, -1.3
- carboxy: CC(=O)OCC(=O)CC(=O)O, CN=C(COC(C)=O)CC(=O)O + O, -7.3
- amino: CC(=O)OCC(=O)CN, CN=C(CN)COC(C)=O + O, 3.8
- mercapto: CC(=O)OCC(=O)CS, CN=C(CS)COC(C)=O + O, -7.4
- tert-butyl: CC(=O)OCC(=O)CC(C)(C)C, CN=C(COC(C)=O)CC(C)(C)C + O, 7.5
- benzyl: CC(=O)OCC(=O)CCc1ccccc1, CN=C(CCc1ccccc1)COC(C)=O + O, -7.3
- acetoxy: CC(=O)OCC(=O)COC(C)=O, CN=C(COC(C)=O)COC(C)=O + O, -6.4
- aminomethyl: CC(=O)OCC(=O)CCN, CN=C(CCN)COC(C)=O + O, 7.3
- hydroxy: CC(=O)OCC(=O)CO, CN=C(CO)COC(C)=O + O, -5.2